**Conformers, calculated (isolated molecules, atoms numbered as in the SMILES, hydrogens last, ±0.1 kcal/mol)**

C[S@@](=O)COCOCC(F)F:

conformer	shape	relative energy (kcal/mol)
1	C1-S2-C4-O5 -163°; S2-C4-O5-C6 -64°; C4-O5-C6-O7 75°; O5-C6-O7-C8 68°; C6-O7-C8-C9 -171°	0.00
2	C1-S2-C4-O5 -54°; S2-C4-O5-C6 -165°; C4-O5-C6-O7 65°; O5-C6-O7-C8 69°; C6-O7-C8-C9 -93°	0.29
3	C1-S2-C4-O5 65°; S2-C4-O5-C6 100°; C4-O5-C6-O7 -62°; O5-C6-O7-C8 -72°; C6-O7-C8-C9 -98°	0.38
4	C1-S2-C4-O5 67°; S2-C4-O5-C6 87°; C4-O5-C6-O7 68°; O5-C6-O7-C8 69°; C6-O7-C8-C9 97°	0.58
5	C1-S2-C4-O5 -58°; S2-C4-O5-C6 -90°; C4-O5-C6-O7 -72°; O5-C6-O7-C8 -68°; C6-O7-C8-C9 171°	1.03

Nc1ccc(/C=C(\CC(=O)O)C2CC2)cc1:

conformer	shape	relative energy (kcal/mol)
1	H17-N1-C2-C3 157°; C4-C5-C6-C7 -135°; C6-C7-C8-C9 -107°; C7-C8-C9-O10 32°; C8-C9-O11-H24 -177°	0.00
2	H17-N1-C2-C3 26°; C4-C5-C6-C7 134°; C6-C7-C8-C9 106°; C7-C8-C9-O10 -13°; C8-C9-O11-H24 178°	0.46
3	H17-N1-C2-C3 157°; C4-C5-C6-C7 -46°; C6-C7-C8-C9 102°; C7-C8-C9-O10 -31°; C8-C9-O11-H24 177°	0.76
4	H17-N1-C2-C3 -156°; C4-C5-C6-C7 -48°; C6-C7-C8-C9 -129°; C7-C8-C9-O10 72°; C8-C9-O11-H24 179°	2.07
5	H17-N1-C2-C3 -156°; C4-C5-C6-C7 122°; C6-C7-C8-C9 -106°; C7-C8-C9-O10 27°; C8-C9-O11-H24 -176°	2.15

COC(=O)[C@@](O)(SC)[Si](C)(C)C1SCCS1:

conformer	shape	relative energy (kcal/mol)
1	C1-O2-C3-O4 1°; O2-C3-C5-O6 169°; C3-C5-O6-H20 12°; C3-C5-S7-C8 -62°; C3-C5-Si9-C10 167°; hydrogen bond O6-H···O4 1.99 Å	0.00
2	C1-O2-C3-O4 -3°; O2-C3-C5-O6 164°; C3-C5-O6-H20 15°; C3-C5-S7-C8 -67°; C3-C5-Si9-C10 -75°; hydrogen bond O6-H···O4 2.03 Å	0.95
3	C1-O2-C3-O4 -2°; O2-C3-C5-O6 167°; C3-C5-O6-H20 15°; C3-C5-S7-C8 -64°; C3-C5-Si9-C10 164°; hydrogen bond O6-H···O4 2.02 Å	1.43
4	C1-O2-C3-O4 2°; O2-C3-C5-O6 -180°; C3-C5-O6-H20 12°; C3-C5-S7-C8 -151°; C3-C5-Si9-C10 -58°; hydrogen bond O6-H···O4 2.00 Å	2.13
5	C1-O2-C3-O4 3°; O2-C3-C5-O6 -175°; C3-C5-O6-H20 -1°; C3-C5-S7-C8 -151°; C3-C5-Si9-C10 170°; hydrogen bond O6-H···O4 1.99 Å	2.59

C#C[C@@H]1CCC=C[C@@H]1c1ccccc1:

conformer	shape	relative energy (kcal/mol)
1	C7-C8-C9-C10 -35°	0.00
2	C7-C8-C9-C10 143°	0.17
3	C7-C8-C9-C10 55°	2.87

C#C[C@@H]1CCC=C[C@H]1c1ccccc1:

conformer	shape	relative energy (kcal/mol)
1	C7-C8-C9-C10 48°	0.00
2	C7-C8-C9-C10 29°	0.37

CN(C)Cn1ncc(C(C)(C)CC(N)=O)n1:

conformer	shape	relative energy (kcal/mol)
1	C1-N2-C4-N5 -65°; N2-C4-N5-N6 86°; C7-C8-C9-C10 17°; C8-C9-C12-C13 -64°; C9-C12-C13-N14 93°	0.00
2	C1-N2-C4-N5 -66°; N2-C4-N5-N6 -89°; C7-C8-C9-C10 -19°; C8-C9-C12-C13 65°; C9-C12-C13-N14 -91°	0.00
3	C1-N2-C4-N5 -63°; N2-C4-N5-N6 89°; C7-C8-C9-C10 34°; C8-C9-C12-C13 -71°; C9-C12-C13-N14 89°; hydrogen bond N14-H···N16 2.23 Å	0.08
4	C1-N2-C4-N5 67°; N2-C4-N5-N6 94°; C7-C8-C9-C10 111°; C8-C9-C12-C13 -92°; C9-C12-C13-N14 73°; hydrogen bond N14-H···N16 2.01 Å	1.17
5	C1-N2-C4-N5 63°; N2-C4-N5-N6 86°; C7-C8-C9-C10 49°; C8-C9-C12-C13 -172°; C9-C12-C13-N14 112°	2.60